Bond strengths (calculated, gas phase, 298.15 K, ±2 kJ/mol)

C(CC1CC1)CC1CC1:

| bond | radicals formed | bond dissociation enthalpy (kJ/mol) |
| --- | --- | --- |
| C-C | [CH2]CC1CC1 + [CH2]C1CC1 | 361 |
| C-H | [CH](CCC1CC1)C1CC1 + [H] | 406 |
| C-C | [CH2]CCC1CC1 + [CH]1CC1 | 411 |
| C-H | [CH](CC1CC1)CC1CC1 + [H] | 415 |
| C-H | C(C[C]1CC1)CC1CC1 + [H] | 444 |
| C-H | [CH]1CC1CCCC1CC1 + [H] | 455 |

C=C(C)CCC:

| bond | radicals formed | bond dissociation enthalpy (kJ/mol) |
| --- | --- | --- |
| C-C | [CH2]C(=C)C + [CH2]C | 315 |
| C-H | C=C(C)[CH]CC + [H] | 364 |
| C-H | [CH2]C(=C)CCC + [H] | 370 |
| C-C | [CH2]CC(=C)C + [CH3] | 374 |
| C-C | C=[C]C + [CH2]CC | 410 |
| C-H | C=C(C)C[CH]C + [H] | 413 |
| C-C | C=[C]CCC + [CH3] | 414 |
| C-H | [CH2]CCC(=C)C + [H] | 423 |
| C-H | [CH]=C(C)CCC + [H] | 468 |

C=C(C)CCCC(N)=O:

| bond | radicals formed | bond dissociation enthalpy (kJ/mol) |
| --- | --- | --- |
| C-C | [CH2]C(=C)C + [CH2]CC(N)=O | 322 |
| C-C | [CH2]CC(=C)C + [CH2]C(N)=O | 365 |
| C-H | C=C(C)[CH]CCC(N)=O + [H] | 367 |
| C-C | [CH2]CCC(=C)C + N[C]=O | 369 |
| C-H | [CH2]C(=C)CCCC(N)=O + [H] | 370 |
| C-H | C=C(C)CC[CH]C(N)=O + [H] | 394 |
| C-N | C=C(C)CCC[C]=O + [NH2] | 414 |
| C-H | C=C(C)C[CH]CC(N)=O + [H] | 414 |
| C-C | C=[C]CCCC(N)=O + [CH3] | 415 |
| C-C | C=[C]C + [CH2]CCC(N)=O | 415 |
| N-H | C=C(C)CCCC([NH])=O + [H] | 467 |
| C-H | [CH]=C(C)CCCC(N)=O + [H] | 468 |

C=C(C)CCCC1CO1:

| bond | radicals formed | bond dissociation enthalpy (kJ/mol) |
| --- | --- | --- |
| C-C | [CH2]C(=C)C + [CH2]CC1CO1 | 320 |
| C-H | C=C(C)[CH]CCC1CO1 + [H] | 366 |
| C-C | [CH2]CC(=C)C + [CH2]C1CO1 | 366 |
| C-H | [CH2]C(=C)CCCC1CO1 + [H] | 369 |
| C-C | [CH2]CCC(=C)C + [CH]1CO1 | 402 |
| C-H | C=C(C)CC[CH]C1CO1 + [H] | 410 |
| C-C | C=[C]C + [CH2]CCC1CO1 | 412 |
| C-H | C=C(C)C[CH]CC1CO1 + [H] | 414 |
| C-C | C=[C]CCCC1CO1 + [CH3] | 415 |
| C-H | C=C(C)CCC[C]1CO1 + [H] | 429 |
| C-H | C=C(C)CCCC1[CH]O1 + [H] | 434 |
| C-H | [CH]=C(C)CCCC1CO1 + [H] | 470 |

C=C(C)CCCCC:

| bond | radicals formed | bond dissociation enthalpy (kJ/mol) |
| --- | --- | --- |
| C-C | [CH2]C(=C)C + [CH2]CCC | 317 |
| C-H | C=C(C)[CH]CCCC + [H] | 363 |
| C-C | [CH2]CCC(=C)C + [CH2]C | 370 |
| C-H | [CH2]C(=C)CCCCC + [H] | 371 |
| C-C | [CH2]CC(=C)C + [CH2]CC | 372 |
| C-C | [CH2]CCCC(=C)C + [CH3] | 374 |
| C-C | C=[C]C + [CH2]CCCC | 411 |
| C-H | C=C(C)CCC[CH]C + [H] | 412 |
| C-H | C=C(C)CC[CH]CC + [H] | 413 |
| C-H | C=C(C)C[CH]CCC + [H] | 414 |
| C-C | C=[C]CCCCC + [CH3] | 414 |
| C-H | [CH2]CCCCC(=C)C + [H] | 424 |
| C-H | [CH]=C(C)CCCCC + [H] | 468 |

C=C(C)CCCCOC:

| bond | radicals formed | bond dissociation enthalpy (kJ/mol) |
| --- | --- | --- |
| C-C | [CH2]C(=C)C + [CH2]CCOC | 319 |
| C-O | C=C(C)CCCC[O] + [CH3] | 350 |
| C-O | [CH2]CCCC(=C)C + C[O] | 360 |
| C-C | [CH2]CCC(=C)C + [CH2]OC | 362 |
| C-H | C=C(C)[CH]CCCOC + [H] | 364 |
| C-H | [CH2]C(=C)CCCCOC + [H] | 372 |
| C-C | [CH2]CC(=C)C + [CH2]COC | 377 |
| C-H | C=C(C)CCC[CH]OC + [H] | 398 |
| C-H | [CH2]OCCCCC(=C)C + [H] | 402 |
| C-C | C=[C]C + [CH2]CCCOC | 412 |
| C-H | C=C(C)C[CH]CCOC + [H] | 414 |
| C-C | C=[C]CCCCOC + [CH3] | 415 |
| C-H | C=C(C)CC[CH]COC + [H] | 418 |
| C-H | [CH]=C(C)CCCCOC + [H] | 469 |

C=CCCCC1CC1:

| bond | radicals formed | bond dissociation enthalpy (kJ/mol) |
| --- | --- | --- |
| C-C | [CH2]C=C + [CH2]CC1CC1 | 312 |
| C-H | C=C[CH]CCC1CC1 + [H] | 357 |
| C-C | [CH2]CC=C + [CH2]C1CC1 | 362 |
| C-H | C=CCC[CH]C1CC1 + [H] | 406 |
| C-C | [CH2]CCC=C + [CH]1CC1 | 412 |
| C-H | C=CC[CH]CC1CC1 + [H] | 416 |
| C-C | [CH]=C + [CH2]CCC1CC1 | 419 |
| C-H | C=CCCC[C]1CC1 + [H] | 444 |
| C-H | C=[C]CCCC1CC1 + [H] | 450 |
| C-H | C=CCCCC1[CH]C1 + [H] | 455 |
| C-H | [CH]=CCCCC1CC1 + [H] | 465 |

C=CCCCC=O:

| bond | radicals formed | bond dissociation enthalpy (kJ/mol) |
| --- | --- | --- |
| C-C | [CH2]C=C + [CH2]CC=O | 313 |
| C-C | [CH2]CC=C + [CH2]C=O | 348 |
| C-C | [CH2]CCC=C + [CH]=O | 352 |
| C-H | C=C[CH]CCC=O + [H] | 359 |
| C-H | C=CCCC[C]=O + [H] | 373 |
| C-H | C=CCC[CH]C=O + [H] | 380 |
| C-H | C=CC[CH]CC=O + [H] | 417 |
| C-C | [CH]=C + [CH2]CCC=O | 421 |
| C-H | C=[C]CCCC=O + [H] | 450 |
| C-H | [CH]=CCCCC=O + [H] | 466 |